Vibrations (computed, isolated molecules, harmonic):

**C=C(CO/C=C\CCO)C(C)=O, C9H14O3**

Vibrational wavenumbers, cm⁻¹: 45, 54, 57, 85, 108, 131, 152, 188, 222, 252, 294, 320, 334, 358, 406, 433, 504, 570, 580, 585, 679, 733, 743, 798, 859, 896, 923, 926, 983, 991, 1000, 1018, 1046, 1067, 1111, 1114, 1129, 1180, 1211, 1264, 1282, 1315, 1335, 1357, 1373, 1395, 1416, 1434, 1451, 1458, 1482, 1488, 1489, 1495, 1528, 1685, 1717, 1729, 3016, 3034, 3049, 3052, 3076, 3092, 3118, 3126, 3154, 3166, 3171, 3204, 3248, 3801
Zero-point energy: 575 kJ/mol
Entropy at 298.15 K (vibrations below 60 cm^-1 counted as 60): 486.3 J/(mol K)
Rotational constants (GHz): 2.110, 0.423, 0.383

**C=Cc1cccc(OCC(=O)O)c1, C10H10O3**

Vibrational wavenumbers, cm⁻¹: 28, 37, 45, 90, 140, 190, 197, 242, 275, 363, 429, 451, 525, 535, 563, 580, 586, 650, 661, 670, 727, 757, 804, 866, 897, 906, 926, 952, 989, 1013, 1016, 1049, 1076, 1096, 1108, 1181, 1198, 1244, 1258, 1288, 1304, 1339, 1357, 1381, 1409, 1462, 1484, 1496, 1528, 1636, 1651, 1683, 1856, 3045, 3098, 3156, 3163, 3186, 3199, 3212, 3219, 3248, 3729
Zero-point energy: 475 kJ/mol
Entropy at 298.15 K (vibrations below 60 cm^-1 counted as 60): 458.6 J/(mol K)
Rotational constants (GHz): 1.478, 0.411, 0.322

**C=Cc1cccc(NC(C)=O)n1, C9H10N2O**

Vibrational wavenumbers, cm⁻¹: 28, 50, 76, 96, 134, 210, 214, 248, 341, 366, 441, 457, 548, 557, 583, 590, 649, 667, 720, 764, 787, 836, 907, 917, 953, 992, 1009, 1012, 1016, 1025, 1059, 1091, 1111, 1176, 1230, 1251, 1293, 1328, 1332, 1404, 1434, 1446, 1480, 1493, 1499, 1564, 1622, 1637, 1685, 1762, 3057, 3135, 3159, 3163, 3172, 3192, 3207, 3258, 3261, 3628
Zero-point energy: 462 kJ/mol
Entropy at 298.15 K (vibrations below 60 cm^-1 counted as 60): 444.2 J/(mol K)
Rotational constants (GHz): 1.911, 0.548, 0.427

**C=CO[C@H](/C=C/CF)C1CC1, C9H13FO**

Vibrational wavenumbers, cm⁻¹: 37, 69, 82, 92, 123, 159, 168, 229, 262, 295, 334, 377, 510, 527, 584, 616, 708, 783, 803, 827, 832, 866, 938, 956, 985, 991, 997, 1000, 1037, 1052, 1058, 1086, 1118, 1139, 1156, 1170, 1207, 1233, 1238, 1248, 1287, 1321, 1351, 1367, 1374, 1412, 1420, 1449, 1466, 1516, 1516, 1680, 1728, 3029, 3057, 3113, 3149, 3153, 3153, 3156, 3173, 3184, 3203, 3241, 3253, 3281
Zero-point energy: 532 kJ/mol
Entropy at 298.15 K (vibrations below 60 cm^-1 counted as 60): 453.7 J/(mol K)
Rotational constants (GHz): 1.377, 0.630, 0.465

**O=C(CB(O)O)C[C@H](O)c1ccncc1, C9H12BNO4**

Vibrational wavenumbers, cm⁻¹: 12, 46, 47, 63, 89, 150, 176, 211, 221, 296, 334, 358, 382, 405, 443, 470, 485, 533, 555, 582, 610, 625, 676, 689, 693, 757, 779, 801, 833, 875, 889, 906, 941, 982, 1003, 1005, 1009, 1035, 1068, 1088, 1092, 1103, 1131, 1135, 1196, 1227, 1240, 1243, 1266, 1283, 1339, 1351, 1374, 1378, 1441, 1455, 1462, 1470, 1479, 1529, 1609, 1646, 1710, 3045, 3059, 3069, 3130, 3144, 3169, 3176, 3186, 3216, 3716, 3764, 3843
Zero-point energy: 561 kJ/mol
Entropy at 298.15 K (vibrations below 60 cm^-1 counted as 60): 494.3 J/(mol K)
Rotational constants (GHz): 0.732, 0.655, 0.461

**CN(C)[C@]1(C)CSCNC[C@H]1F, C8H17FN2S**

Vibrational wavenumbers, cm⁻¹: 70, 79, 122, 174, 203, 220, 242, 264, 271, 300, 303, 322, 336, 352, 400, 428, 444, 481, 493, 571, 600, 649, 700, 712, 759, 807, 891, 912, 931, 976, 1010, 1041, 1054, 1076, 1095, 1116, 1126, 1154, 1182, 1196, 1210, 1230, 1242, 1262, 1308, 1315, 1321, 1346, 1352, 1394, 1401, 1420, 1448, 1465, 1477, 1484, 1490, 1494, 1500, 1504, 1517, 1522, 1530, 1534, 2964, 3007, 3047, 3048, 3058, 3064, 3076, 3084, 3098, 3118, 3120, 3122, 3126, 3132, 3136, 3146, 3580
Zero-point energy: 668 kJ/mol
Entropy at 298.15 K (vibrations below 60 cm^-1 counted as 60): 458.9 J/(mol K)
Rotational constants (GHz): 1.221, 0.694, 0.571